**Enthalpies of homolysis (calculated, isolated molecules, 298.15 K, from a machine-learned potential, ±0.5 kcal/mol)**

CC(=O)C1CC(C#N)CO1

{"bond": "C-C", "radicals_formed": "C[C]=O + N#CC1C[CH]OC1", "enthalpy_of_homolysis_kcal_per_mol": 78.1}
{"bond": "C-H", "radicals_formed": "CC(=O)[C]1CC(C#N)CO1 + [H]", "enthalpy_of_homolysis_kcal_per_mol": 81.5}
{"bond": "C-C", "radicals_formed": "[CH3] + N#CC1COC([C]=O)C1", "enthalpy_of_homolysis_kcal_per_mol": 86.1}
{"bond": "C-H", "radicals_formed": "CC(=O)C1C[C](C#N)CO1 + [H]", "enthalpy_of_homolysis_kcal_per_mol": 90.5}
{"bond": "C-H", "radicals_formed": "CC(=O)C1CC(C#N)[CH]O1 + [H]", "enthalpy_of_homolysis_kcal_per_mol": 95.3}
{"bond": "C-H", "radicals_formed": "[CH2]C(=O)C1CC(C#N)CO1 + [H]", "enthalpy_of_homolysis_kcal_per_mol": 95.9}
{"bond": "C-H", "radicals_formed": "CC(=O)C1[CH]C(C#N)CO1 + [H]", "enthalpy_of_homolysis_kcal_per_mol": 99.3}
{"bond": "C-C", "radicals_formed": "CC(=O)C1C[CH]CO1 + [C]#N", "enthalpy_of_homolysis_kcal_per_mol": 117.5}

CC(=O)C1CC(C(=O)O)CO1

{"bond": "C-C", "radicals_formed": "C[C]=O + O=C(O)C1C[CH]OC1", "enthalpy_of_homolysis_kcal_per_mol": 79.0}
{"bond": "C-H", "radicals_formed": "CC(=O)[C]1CC(C(=O)O)CO1 + [H]", "enthalpy_of_homolysis_kcal_per_mol": 81.5}
{"bond": "C-C", "radicals_formed": "[CH3] + O=[C]C1CC(C(=O)O)CO1", "enthalpy_of_homolysis_kcal_per_mol": 86.1}
{"bond": "C-C", "radicals_formed": "CC(=O)C1C[CH]CO1 + O=[C]O", "enthalpy_of_homolysis_kcal_per_mol": 90.8}
{"bond": "C-H", "radicals_formed": "CC(=O)C1C[C](C(=O)O)CO1 + [H]", "enthalpy_of_homolysis_kcal_per_mol": 91.7}
{"bond": "C-H", "radicals_formed": "CC(=O)C1CC(C(=O)O)[CH]O1 + [H]", "enthalpy_of_homolysis_kcal_per_mol": 93.9}
{"bond": "C-H", "radicals_formed": "[CH2]C(=O)C1CC(C(=O)O)CO1 + [H]", "enthalpy_of_homolysis_kcal_per_mol": 96.2}
{"bond": "C-H", "radicals_formed": "CC(=O)C1[CH]C(C(=O)O)CO1 + [H]", "enthalpy_of_homolysis_kcal_per_mol": 98.7}
{"bond": "C-O", "radicals_formed": "CC(=O)C1CC([C]=O)CO1 + [OH]", "enthalpy_of_homolysis_kcal_per_mol": 109.8}
{"bond": "O-H", "radicals_formed": "CC(=O)C1CC(C([O])=O)CO1 + [H]", "enthalpy_of_homolysis_kcal_per_mol": 110.1}